A distorted molecule: calculated positions (Å), displacements from the relaxed shape (Å), forces (eV/Å, ±0.009) and work on the way back, half of force times distance (eV); atoms in the order of the SMILES, hydrogens last

OB(O)c1cc(O)no1

Positions:
O1 -1.434 1.670 1.340
B2 -0.167 1.505 0.669
O3 0.663 2.580 0.500
C4 0.179 0.134 -0.011
C5 -0.580 -0.986 -0.033
C6 0.366 -1.761 -0.734
O7 0.037 -3.153 -1.093
N8 1.471 -1.235 -1.286
O9 1.364 0.076 -0.691
H10 -1.616 2.476 1.719
H11 0.395 3.405 0.928
H12 -1.482 -1.277 0.475
H13 0.800 -3.490 -1.608

Displacements:
O1 -0.038 0.061 0.038
B2 0.041 -0.055 0.031
O3 -0.013 0.001 0.000
C4 0.036 -0.053 0.003
C5 -0.052 0.009 0.015
C6 0.038 0.076 0.065
O7 -0.050 -0.032 0.009
N8 0.054 -0.009 -0.099
O9 0.055 0.010 0.000
H10 -0.007 0.026 0.012
H11 -0.030 0.002 0.011
H12 -0.004 -0.045 0.084
H13 -0.035 -0.047 0.006

Forces:
O1 2.560 -3.791 -2.304
B2 -1.889 1.873 0.798
O3 -0.047 -0.311 0.261
C4 -0.027 2.574 0.892
C5 2.396 -0.217 -0.382
C6 -0.134 -5.492 -3.507
O7 1.345 2.612 0.509
N8 -2.533 0.499 2.671
O9 -0.855 -0.392 -0.092
H10 -0.326 2.644 1.089
H11 0.047 -0.559 -0.237
H12 0.068 0.157 -0.165
H13 -0.606 0.401 0.468

Work:
O1 0.208
B2 0.078
O3 0.000
C4 0.067
C5 0.066
C6 0.325
O7 0.073
N8 0.203
O9 0.025
H10 -0.042
H11 0.003
H12 0.011
H13 -0.003

Sum of the work: 1.014 eV. Energy above the relaxed shape: 1.051 eV